# Conformers of C=C[C@@H](N/C=C/P(C)C)P(C)C, computed (isolated molecules, atoms numbered as in the SMILES, hydrogens last, from a machine-learned potential, ±0.1 kcal/mol)

conformer: shape | ΔE (kcal/mol)
1: C1-C2-C3-N4 143°; C2-C3-N4-C5 -73°; C3-N4-C5-C6 12°; C5-C6-P7-C8 -127°; C2-C3-P10-C11 66° | 0.00
2: C1-C2-C3-N4 129°; C2-C3-N4-C5 -70°; C3-N4-C5-C6 -12°; C5-C6-P7-C8 -133°; C2-C3-P10-C11 61° | 0.09
3: C1-C2-C3-N4 -11°; C2-C3-N4-C5 -74°; C3-N4-C5-C6 -6°; C5-C6-P7-C8 128°; C2-C3-P10-C11 156° | 0.11
4: C1-C2-C3-N4 -3°; C2-C3-N4-C5 -78°; C3-N4-C5-C6 155°; C5-C6-P7-C8 -130°; C2-C3-P10-C11 -81° | 0.98
5: C1-C2-C3-N4 144°; C2-C3-N4-C5 -75°; C3-N4-C5-C6 13°; C5-C6-P7-C8 116°; C2-C3-P10-C11 66° | 2.22